Computed geometry and vibrations (isolated molecules, Å, at the energy minimum)

C#C[C@H](CC1([Si](C)(C)C)CCCC1)c1nncs1, C14H22N2SSi

40
C#C[C@H](CC1([Si](C)(C)C)CCCC1)c1nncs1
C 0.0708 -2.5558 0.1678
H -1.0770 -0.2294 -5.5338
C -4.3484 1.4885 -0.6035
H 0.5456 -0.4666 -1.7500
H 2.4058 3.1742 1.2507
C -2.1472 -0.0158 -0.7586
H 1.0377 1.9115 3.7908
H -1.4577 1.1390 0.8811
C -1.3162 -0.3972 -4.4962
H 0.1027 0.4278 3.6261
C -0.1725 -1.4104 1.1522
H 2.0236 -0.0599 -0.9205
N -1.4429 -1.5858 -3.9894
H -0.6926 1.5690 -0.6306
H -5.2229 2.0875 -0.5413
C 1.0840 -0.6071 -0.8138
H -2.3358 -0.9787 -0.2819
H 2.7164 -0.8598 2.4523
C 1.3238 -2.1015 -0.5750
H 1.4954 -2.6481 -1.5012
C 2.8977 0.0730 1.9172
H 2.1866 2.4034 -0.3176
H 0.1928 -3.5179 0.6648
H 0.8223 3.1847 0.4824
C 0.3984 1.3438 3.1125
C -3.3679 0.7916 -0.6759
H 3.5273 0.6990 2.5521
N -1.7544 -1.5413 -2.6553
H -0.7556 -2.6427 -0.5388
H -0.5014 1.9356 2.9388
H 2.1989 -2.2413 0.0643
H 3.4676 -0.1627 1.0175
Si 1.3060 0.9726 1.5183
S -1.5732 0.8906 -3.3903
H -1.1989 -1.3647 1.5215
C 1.7147 2.5802 0.6503
C -0.9979 0.7171 -0.0159
C 0.2315 -0.1104 0.3958
H 0.4602 -1.5640 2.0311
C -1.8473 -0.3283 -2.1976

Vibrational wavenumbers, cm⁻¹: 34, 48, 54, 62, 76, 88, 96, 128, 143, 150, 158, 168, 180, 192, 202, 208, 244, 251, 258, 293, 321, 324, 366, 380, 426, 482, 534, 579, 593, 628, 631, 649, 651, 661, 676, 680, 696, 696, 707, 760, 765, 779, 826, 828, 840, 858, 860, 866, 872, 899, 914, 925, 951, 972, 1004, 1023, 1044, 1047, 1076, 1091, 1114, 1202, 1210, 1217, 1241, 1260, 1265, 1268, 1287, 1288, 1295, 1297, 1321, 1338, 1350, 1352, 1363, 1380, 1448, 1458, 1460, 1460, 1469, 1471, 1477, 1481, 1495, 1502, 1506, 1512, 1522, 2173, 3021, 3023, 3025, 3026, 3028, 3034, 3043, 3054, 3066, 3069, 3081, 3092, 3104, 3106, 3106, 3108, 3110, 3111, 3112, 3114, 3244, 3461
Zero-point energy: 208.1 kcal/mol
Entropy at 298.15 K (vibrations below 60 cm^-1 counted as 60): 624.6 J/(mol K)
Rotational constants (GHz): 0.533, 0.247, 0.218

COC(=O)[C@]1(N)NCC[C@H]1CN1CC[C@@H]2CC[C@]2(Cl)[C@@H]1C, C15H26ClN3O2

47
COC(=O)[C@]1(N)NCC[C@H]1CN1CC[C@@H]2CC[C@]2(Cl)[C@@H]1C
O -0.8993 -1.1004 1.9928
H 4.1106 -1.4097 2.4576
C -0.1673 -0.0957 -2.1831
N 0.2715 0.4381 -0.8856
H 1.9845 0.2755 3.4305
H -2.2143 -0.8549 -0.4944
H -0.3528 -1.9569 -3.2353
H 1.2905 -2.5935 1.8869
C 3.6397 -0.4299 2.4599
H 3.9745 -0.5742 0.3125
O -0.2128 0.9624 2.5403
H 4.1840 1.0624 0.9335
H 0.2645 2.4068 -1.6643
H 0.8491 -2.0472 0.4154
H 2.0252 -0.6991 -1.0205
C 1.7151 0.2883 -0.6895
H -1.8822 1.4706 0.2831
H 0.3968 2.2736 0.0942
H -1.8605 3.0465 -0.4863
C -1.6714 0.1298 -2.3379
N 2.2431 -0.5638 2.9253
N 1.5254 -1.9308 1.1588
C -2.6678 -0.6606 -1.4672
C 0.1220 -1.5843 -2.3301
C 3.5939 0.1526 1.0292
H 4.1860 0.2038 3.1555
H 0.3316 0.4557 -2.9972
C 0.0245 -0.1412 2.1103
H 1.8491 1.4044 1.1558
C -2.2027 -0.7242 2.4513
H -2.5660 0.1392 1.8998
H 1.1835 -1.8022 -2.4050
H -4.3150 0.5649 -2.2367
H -2.4655 2.1942 -2.6017
C 1.4286 -0.5970 1.7111
H 2.2725 1.0205 -1.2957
H -3.0659 -1.5819 -1.8831
H -2.1705 -0.4803 3.5100
H -4.0520 0.8499 -0.5011
Cl -2.0905 -0.0927 -4.0772
C 2.1071 0.4174 0.7695
C -2.3326 1.4345 -1.8337
C -3.5721 0.5940 -1.4440
H -0.2902 -2.1302 -1.4802
C -0.0943 1.8532 -0.7799
H -2.8351 -1.5864 2.2729
C -1.5924 1.9985 -0.6265

Vibrational wavenumbers, cm⁻¹: 29, 38, 56, 69, 83, 113, 120, 137, 148, 157, 188, 199, 218, 227, 243, 258, 260, 279, 303, 315, 333, 345, 352, 371, 399, 422, 433, 444, 461, 511, 532, 573, 597, 674, 694, 703, 725, 751, 788, 793, 812, 818, 861, 868, 873, 895, 922, 945, 953, 958, 968, 979, 992, 1001, 1012, 1046, 1052, 1061, 1087, 1087, 1097, 1112, 1118, 1124, 1145, 1156, 1182, 1183, 1191, 1206, 1208, 1221, 1230, 1237, 1254, 1264, 1271, 1276, 1286, 1290, 1300, 1308, 1319, 1329, 1344, 1351, 1355, 1363, 1370, 1379, 1389, 1410, 1416, 1429, 1473, 1475, 1486, 1487, 1494, 1494, 1496, 1499, 1501, 1508, 1509, 1520, 1522, 1647, 1775, 2925, 2933, 2942, 3046, 3052, 3061, 3064, 3066, 3068, 3073, 3076, 3085, 3103, 3105, 3119, 3123, 3126, 3130, 3131, 3143, 3146, 3147, 3176, 3507, 3519, 3594
Zero-point energy: 258.7 kcal/mol
Entropy at 298.15 K (vibrations below 60 cm^-1 counted as 60): 616.9 J/(mol K)
Rotational constants (GHz): 0.521, 0.202, 0.178

CO/C=C/C(=O)OCCN, C6H11NO3

21
CO/C=C/C(=O)OCCN
H 4.1009 -2.9780 0.5229
H -1.5667 2.0957 -0.9397
C 1.3588 -0.3033 0.2060
C -3.1328 0.9651 0.0432
H 2.6148 -2.4666 1.3608
H -3.3792 0.4869 -1.9252
C 3.2050 -2.3729 0.4491
O 3.6449 -1.0333 0.2767
H -1.6013 2.2894 0.8163
N -3.4309 0.0242 -1.0267
H 0.8959 -1.2670 0.3385
H 2.6090 -2.6911 -0.4065
C 0.4861 0.8669 0.0647
O -0.8111 0.5031 0.1374
C 2.6858 -0.1097 0.1676
O 0.8418 2.0103 -0.0957
C -1.7511 1.5794 0.0028
H -3.8650 1.7727 0.0130
H -3.2637 0.4516 0.9959
H 3.0909 0.8837 0.0362
H -2.7320 -0.7070 -1.0374

Vibrational wavenumbers, cm⁻¹: 41, 60, 83, 98, 146, 206, 229, 260, 266, 293, 322, 355, 424, 503, 574, 752, 779, 825, 839, 888, 912, 978, 1006, 1008, 1034, 1093, 1147, 1175, 1184, 1221, 1225, 1280, 1283, 1348, 1358, 1397, 1397, 1421, 1478, 1490, 1505, 1510, 1515, 1668, 1685, 1773, 3034, 3052, 3055, 3098, 3108, 3110, 3172, 3215, 3238, 3502, 3587
Zero-point energy: 110.4 kcal/mol
Entropy at 298.15 K (vibrations below 60 cm^-1 counted as 60): 441.2 J/(mol K)
Rotational constants (GHz): 3.022, 0.513, 0.453

NC(=O)c1nccc(F)n1, C5H4FN3O

14
NC(=O)c1nccc(F)n1
F 0.6997 -3.1238 0.8199
H 1.3107 3.3858 -0.4703
H -1.8127 -2.7661 0.2273
N -0.8302 0.4205 -0.2582
C 0.1798 -1.9608 0.4615
N 1.0001 -0.9469 0.4097
C -1.6350 -0.6475 -0.1920
H -0.2188 2.5432 -0.5913
N 0.7633 2.5506 -0.3889
O 2.5635 1.3088 0.2284
C -1.1768 -1.8982 0.1707
C 1.3839 1.4072 -0.0243
H -2.6751 -0.4858 -0.4388
C 0.4474 0.2133 0.0463

Vibrational wavenumbers, cm⁻¹: 42, 146, 196, 212, 278, 367, 428, 429, 507, 565, 580, 632, 652, 743, 757, 832, 859, 962, 1006, 1011, 1092, 1112, 1233, 1261, 1323, 1359, 1455, 1490, 1600, 1620, 1633, 1791, 3195, 3242, 3607, 3753
Zero-point energy: 60.0 kcal/mol
Entropy at 298.15 K (vibrations below 60 cm^-1 counted as 60): 375.6 J/(mol K)
Rotational constants (GHz): 2.768, 1.009, 0.739

CCO[C@H](c1nccs1)C1CCC1, C10H15NOS

28
CCO[C@H](c1nccs1)C1CCC1
H 3.2969 2.2498 -0.1634
C -1.5669 0.1187 0.0789
C 0.5535 1.1865 0.8081
H 0.4747 2.6729 -0.9036
H 2.4861 0.2175 1.0421
H -0.0529 1.8764 1.3968
N -2.6302 0.4141 0.7675
H -4.6555 0.8934 0.3529
H 2.0358 -3.0870 -0.6706
H -4.1147 0.6338 -2.2265
H -0.3639 -0.5447 1.6771
H 2.1615 1.3270 2.3972
C 2.3355 2.2837 0.3431
H 2.2084 3.2608 0.8064
C -3.6956 0.6434 -0.0699
H 0.7083 -4.2472 -0.8110
H -0.9232 -2.4572 -0.2200
O 0.5449 -1.0032 -0.1230
C -3.4356 0.5162 -1.4002
C 0.1401 -2.3567 0.0209
H 1.3272 1.1456 -1.2292
C -0.2081 -0.1185 0.6787
H 0.2772 -2.6642 1.0632
S -1.7916 0.0961 -1.6357
C 0.9795 -3.1970 -0.9081
C 1.0817 1.8834 -0.4668
H 0.8233 -2.8917 -1.9409
C 2.0036 1.1480 1.3359

Vibrational wavenumbers, cm⁻¹: 29, 52, 62, 92, 98, 108, 178, 201, 241, 259, 298, 316, 348, 480, 529, 573, 622, 662, 680, 706, 736, 775, 794, 808, 824, 891, 905, 906, 917, 939, 962, 976, 1026, 1057, 1076, 1115, 1136, 1165, 1171, 1175, 1191, 1203, 1224, 1255, 1261, 1261, 1275, 1282, 1310, 1324, 1350, 1351, 1386, 1406, 1442, 1478, 1482, 1491, 1492, 1508, 1518, 1532, 1545, 2998, 3007, 3035, 3049, 3066, 3069, 3070, 3073, 3119, 3129, 3130, 3134, 3140, 3229, 3262
Zero-point energy: 148.6 kcal/mol
Entropy at 298.15 K (vibrations below 60 cm^-1 counted as 60): 482.2 J/(mol K)
Rotational constants (GHz): 0.873, 0.575, 0.425

CP(C)N(C(=O)c1cccc(CO)c1)c1nscc1C(F)F, C14H15F2N2O2PS

37
CP(C)N(C(=O)c1cccc(CO)c1)c1nscc1C(F)F
P -2.5477 1.8646 -0.1229
H 4.7365 0.2942 1.5636
F -2.9764 -1.5245 -0.4535
H -3.8811 2.1802 1.8244
C 1.4210 -2.5827 0.3593
C -1.7824 -0.5564 -2.2220
H -3.8618 -0.2381 -1.6773
C 0.4961 -1.5432 0.3202
C 2.7514 -2.3233 0.6573
H 2.5371 1.0212 1.1678
C 2.2414 0.0083 0.9266
C 4.6161 -0.7528 1.2737
O 0.0330 1.7517 1.5071
H 1.0989 -3.5942 0.1561
C 0.9103 -0.2437 0.5961
F -3.5712 -2.0269 -2.4998
C 3.1721 -1.0220 0.9431
H 3.4732 -3.1284 0.6857
N -1.0981 0.8973 -0.2810
C -1.2422 -0.9499 -3.4140
H -1.1890 3.7167 0.7347
C -0.8812 0.3277 -1.5508
H -2.7606 4.2376 0.0679
H -1.6716 -1.6231 -4.1369
H 4.5682 -1.5245 3.0541
H -3.2404 0.5375 1.7651
S 0.2802 -0.2284 -3.6026
H -1.4443 3.8119 -1.0260
H -0.5420 -1.7492 0.0987
H 5.2428 -0.9298 0.4006
O 5.1205 -1.6235 2.2756
C -1.9058 3.5736 -0.0687
H -2.1952 1.8780 2.3076
C -2.9879 1.5874 1.6235
C -0.0505 0.8977 0.6486
N 0.2388 0.6000 -2.1871
C -3.1081 -1.0209 -1.7149

Vibrational wavenumbers, cm⁻¹: 22, 34, 36, 39, 43, 62, 64, 109, 119, 141, 153, 157, 170, 182, 194, 198, 216, 246, 260, 285, 310, 316, 325, 345, 363, 403, 414, 444, 482, 493, 533, 562, 576, 626, 662, 686, 693, 712, 721, 732, 759, 780, 804, 828, 836, 845, 853, 880, 887, 903, 922, 940, 950, 974, 987, 989, 1006, 1016, 1072, 1086, 1110, 1115, 1130, 1186, 1188, 1205, 1220, 1243, 1310, 1311, 1312, 1328, 1346, 1371, 1372, 1404, 1408, 1420, 1454, 1465, 1470, 1476, 1477, 1488, 1512, 1522, 1583, 1634, 1656, 1729, 3029, 3038, 3040, 3094, 3122, 3123, 3124, 3154, 3159, 3183, 3184, 3195, 3206, 3253, 3833
Zero-point energy: 172.4 kcal/mol
Entropy at 298.15 K (vibrations below 60 cm^-1 counted as 60): 658.8 J/(mol K)
Rotational constants (GHz): 0.334, 0.173, 0.145